Electron affinities of radicals, computed (gas phase, 298.15 K, ±0.5 kcal/mol):

radical                      anion                         electron affinity (kcal/mol)
[NH]C(=O)c1cc(-c2ccccc2)on1  [NH-]C(=O)c1cc(-c2ccccc2)on1  76.4
[NH]C(=O)c1cc(C2CC2)no1      [NH-]C(=O)c1cc(C2CC2)no1      78.1
N#Cc1cc([O])no1              N#Cc1cc([O-])no1              80.0
[NH]C(=O)c1cc(-c2ccccc2)no1  [NH-]C(=O)c1cc(-c2ccccc2)no1  80.1
[NH]C(=O)c1cc(C(F)(F)F)on1   [NH-]C(=O)c1cc(C(F)(F)F)on1   84.0